# Computed reaction energies (gas phase, 298.15 K, from a machine-learned potential, ±0.03 eV)

reaction: type | heat of reaction (eV) | Gibbs energy of reaction (eV)
CC(C)(C)CCCCCC#N + methane, C → CCCC#N + CCCC(C)(C)C: exchange of groups with methane | 0.125 | 0.018
CC(C)(C)CCCCCC(=O)O + methane, C → CCC(C)(C)C + CCCCC(=O)O: exchange of groups with methane | 0.123 | 0.005
CC(C)(C)CCCCCC(C)(C)C + chlorine, ClCl → CC(C)(C)CCCCC(Cl)C(C)(C)C + hydrogen chloride, Cl: chlorination of a saturated carbon | -1.353 | -1.327
CC(C)(C)CCCCCC1CC1 + hydrogen, [H][H] → CC(C)CCCCCC(C)(C)C: opening of the three-membered ring with hydrogen | -1.618 | -1.273
CC(C)(C)CCCCCCN + chlorine, ClCl → CC(C)(C)CCCCC(Cl)CN + hydrogen chloride, Cl: chlorination of a saturated carbon | -1.415 | -1.371
CC(C)(C)CCCCCCO + methane, C → CCCC(C)(C)C + 1-butanol, CCCCO: exchange of groups with methane | 0.123 | 0.017